**Reaction thermochemistry (calculated, gas phase, 298.15 K, from a machine-learned potential, ±0.5 kcal/mol)**

reaction,type,reaction enthalpy (kcal/mol)
CS(=O)C1=CCC1 + hydrogen bromide (Br) = CS(=O)C1(Br)CCC1,addition of hydrogen bromide to the C=C bond,-23.9
CS(=O)C1=CCC1 + water (O) = CS(=O)C1(O)CCC1,addition of water to the C=C bond,-21.6
CS(=O)C1=CCC1 + bromine (BrBr) = CS(=O)C1(Br)CCC1Br,addition of bromine to the C=C bond,-35.5
CS(=O)C1=CCC1 + chlorine (ClCl) = CS(=O)C1=CCC1Cl + hydrogen chloride (Cl),chlorination of a saturated carbon,-30.3
CS(=O)C1=CCC1 + water (O) = CS(=O)C1CCC1O,addition of water to the C=C bond,-18.5
CS(=O)C1=CCC1 + hydrogen chloride (Cl) = CS(=O)C1CCC1Cl,addition of hydrogen chloride to the C=C bond,-23.2
CS(=O)C1=CCC1 + hydrogen bromide (Br) = CS(=O)C1CCC1Br,addition of hydrogen bromide to the C=C bond,-24.9
CS(=O)C1=CCC1 + chlorine (ClCl) = CS(=O)C1=CC(Cl)C1 + hydrogen chloride (Cl),chlorination of a saturated carbon,-29.8
CS(=O)C1C=CC1 + bromine (BrBr) = CS(=O)C1CC(Br)C1Br,addition of bromine to the C=C bond,-35.3
CS(=O)C1C=CC1 + chlorine (ClCl) = O=S(CCl)C1C=CC1 + hydrogen chloride (Cl),chlorination of a saturated carbon,-25.4
CS(=O)C1C=CC1 + hydrogen chloride (Cl) = CS(=O)C1CCC1Cl,addition of hydrogen chloride to the C=C bond,-21.9
CS(=O)C1C=CC1 + hydrogen bromide (Br) = CS(=O)C1CCC1Br,addition of hydrogen bromide to the C=C bond,-23.6
CS(=O)C1C=CC1 + hydrogen chloride (Cl) = CS(=O)C1CC(Cl)C1,addition of hydrogen chloride to the C=C bond,-21.1
CS(=O)C1C=CC1 + water (O) = CS(=O)C1CCC1O,addition of water to the C=C bond,-17.3
CS(=O)C1C=CC1 + hydrogen ([H][H]) = methylsulfinylcyclobutane (CS(=O)C1CCC1),hydrogenation of the C=C bond,-34.1
CS(=O)C1C=CC1 + water (O) = CS(=O)C1CC(O)C1,addition of water to the C=C bond,-17.5
CSC1=CC(O)C1 + hydrogen bromide (Br) = CSC1(Br)CC(O)C1,addition of hydrogen bromide to the C=C bond,-17.4
CSC1=CC(O)C1 + water (O) = CSC1(O)CC(O)C1,addition of water to the C=C bond,-14.1
CSC1=CC(O)C1 + bromine (BrBr) = CSC1(Br)CC(O)C1Br,addition of bromine to the C=C bond,-29.0
CSC1=CC(O)C1 + hydrogen ([H][H]) = CSC1CC(O)C1,hydrogenation of the C=C bond,-28.0
CSC1=CC(O)C1 + chlorine (ClCl) = CSC1=CC(O)C1Cl + hydrogen chloride (Cl),chlorination of a saturated carbon,-30.5
CSC1=CC(O)C1 = CSC1=CC=C1 + water (O),loss of water,44.9
CSC1=CC(O)C1 + water (O) = CSC1CC(O)C1O,addition of water to the C=C bond,-11.2
CSC1=CC(O)C1 + hydrogen bromide (Br) = CSC1CC(O)C1Br,addition of hydrogen bromide to the C=C bond,-18.4
CSC1C=C(C#N)C1 + water (O) = CSC1CC(C#N)C1O,addition of water to the C=C bond,-14.8
CSC1C=C(C#N)C1 + hydrogen bromide (Br) = CSC1CC(C#N)C1Br,addition of hydrogen bromide to the C=C bond,-19.7
CSC1C=C(C#N)C1 + methane (C) = hydrogen cyanide (C#N) + CSC1C=C(C)C1,exchange of groups with methane,7.3
CSC1C=C(C#N)C1 + hydrogen ([H][H]) = CSC1CC(C#N)C1,hydrogenation of the C=C bond,-31.6
CSC1C=C(C#N)C1 + water (O) = CSC1CC(O)(C#N)C1,addition of water to the C=C bond,-12.0
CSC1C=C(C#N)C1 + hydrogen chloride (Cl) = CSC1CC(Cl)(C#N)C1,addition of hydrogen chloride to the C=C bond,-13.7
CSC1C=C(C#N)C1 + hydrogen peroxide (OO) = CS(=O)C1C=C(C#N)C1 + water (O),oxidation of the sulfur atom with hydrogen peroxide,-51.4
CSC1C=C(C#N)C1 + water (O) = CSC1C=C(C(N)=O)C1,addition of water to the C≡N bond,-17.4